Calculated vibrations of CCO/C(=N/O)N1CO[C@@H](C(=O)O)C[C@@H]1C(=O)O, C9H14N2O7 (isolated molecules, harmonic):

Frequencies (harmonic, cm-1): 24, 34, 46, 68, 92, 97, 105, 138, 147, 180, 214, 231, 253, 260, 291, 296, 328, 338, 376, 388, 399, 425, 477, 536, 571, 578, 590, 622, 664, 691, 710, 724, 740, 753, 821, 823, 877, 896, 921, 979, 988, 1015, 1046, 1067, 1080, 1098, 1139, 1147, 1172, 1188, 1189, 1217, 1237, 1262, 1302, 1304, 1316, 1341, 1349, 1356, 1385, 1396, 1411, 1420, 1429, 1434, 1449, 1467, 1472, 1495, 1507, 1508, 1530, 1705, 1818, 1835, 2999, 3009, 3054, 3063, 3074, 3108, 3113, 3136, 3142, 3143, 3176, 3641, 3769, 3854
Zero-point energy: 6.885 eV
Entropy at 298.15 K (vibrations below 60 cm^-1 counted as 60): 567.0 J/(mol K)
Rotational constants (GHz): 0.487, 0.345, 0.227